Calculated conformers (isolated molecules, atoms numbered as in the SMILES, hydrogens last, from a machine-learned potential, ±0.1 kcal/mol)

**Sc1ccc(Cc2ccccc2)s1**

conformer: shape | ΔE (kcal/mol)
- 1: H14-S1-C2-C3 102°; C4-C5-C6-C7 -120°; C5-C6-C7-C8 -120° | 0.00
- 2: H14-S1-C2-C3 -107°; C4-C5-C6-C7 113°; C5-C6-C7-C8 -49° | 0.00
- 3: H14-S1-C2-C3 -104°; C4-C5-C6-C7 124°; C5-C6-C7-C8 127° | 0.02
- 4: H14-S1-C2-C3 -106°; C4-C5-C6-C7 -123°; C5-C6-C7-C8 -118° | 0.02
- 5: H14-S1-C2-C3 -103°; C4-C5-C6-C7 69°; C5-C6-C7-C8 64° | 0.62

**C[Si](C)(C)[C@@H]1C[C@H](S(N)(=O)=O)CCO1**

- 1: C1-Si2-C5-C6 180°; C6-C7-S8-N9 -63°; C7-S8-N9-H28 -117°; Si2 on C5 equatorial; S8 on C7 equatorial | 0.00
- 2: C1-Si2-C5-C6 -58°; C6-C7-S8-N9 176°; C7-S8-N9-H28 -117°; Si2 on C5 equatorial; S8 on C7 equatorial | 0.17
- 3: C1-Si2-C5-C6 -174°; C6-C7-S8-N9 -37°; C7-S8-N9-H28 84°; hydrogen bond N9-H···O14 2.05 Å | 6.35
- 4: C1-Si2-C5-C6 66°; C6-C7-S8-N9 177°; C7-S8-N9-H28 119° | 6.47
- 5: C1-Si2-C5-C6 -173°; C6-C7-S8-N9 -61°; C7-S8-N9-H28 116° | 6.76

**NCCOC(=O)c1cccc(C(N)=O)c1**

- 1: H16-N1-C2-C3 178°; N1-C2-C3-O4 65°; C2-C3-O4-C5 -178°; C3-O4-C5-O6 0°; O4-C5-C7-C8 3° | 0.00
- 2: H16-N1-C2-C3 179°; N1-C2-C3-O4 63°; C2-C3-O4-C5 85°; C3-O4-C5-O6 0°; O4-C5-C7-C8 -1° | 0.16
- 3: H16-N1-C2-C3 -178°; N1-C2-C3-O4 -65°; C2-C3-O4-C5 179°; C3-O4-C5-O6 1°; O4-C5-C7-C8 178° | 0.34
- 4: H16-N1-C2-C3 -54°; N1-C2-C3-O4 63°; C2-C3-O4-C5 -171°; C3-O4-C5-O6 1°; O4-C5-C7-C8 -175° | 0.49
- 5: H16-N1-C2-C3 176°; N1-C2-C3-O4 64°; C2-C3-O4-C5 175°; C3-O4-C5-O6 -1°; O4-C5-C7-C8 175° | 0.50

**O=C(N[C@@H]1NCC[C@@H]2CCN[C@@H]21)c1nccnn1**

- 1: O1-C2-N3-C4 -7°; C2-N3-C4-N5 -167°; O1-C2-C13-N14 -6°; N3 on C4 equatorial; C9 on C8 equatorial; N11 on C12 axial | 0.00
- 2: O1-C2-N3-C4 -3°; C2-N3-C4-N5 -71°; O1-C2-C13-N14 -5° | 1.86
- 3: O1-C2-N3-C4 0°; C2-N3-C4-N5 -65°; O1-C2-C13-N14 176°; N3 on C4 axial; C9 on C8 axial; N11 on C12 equatorial | 2.29
- 4: O1-C2-N3-C4 -4°; C2-N3-C4-N5 -169°; O1-C2-C13-N14 -4° | 2.46
- 5: O1-C2-N3-C4 -10°; C2-N3-C4-N5 -147°; O1-C2-C13-N14 -4°; N3 on C4 axial; C9 on C8 axial; N11 on C12 equatorial; hydrogen bond N11-H···O1 2.18 Å | 3.11

**O=C(N[C@@H]1NCC[C@@H]2CCN[C@H]21)c1nccnn1**

- 1: O1-C2-N3-C4 7°; C2-N3-C4-N5 -153°; O1-C2-C13-N14 2°; N3 on C4 equatorial; C9 on C8 equatorial; N11 on C12 equatorial | 0.00
- 2: O1-C2-N3-C4 2°; C2-N3-C4-N5 114°; O1-C2-C13-N14 2°; N3 on C4 equatorial; C9 on C8 equatorial; N11 on C12 equatorial; hydrogen bond N3-H···N18 2.12 Å; hydrogen bond N11-H···O1 2.18 Å | 0.76
- 3: O1-C2-N3-C4 7°; C2-N3-C4-N5 -153°; O1-C2-C13-N14 -175°; N3 on C4 equatorial; C9 on C8 equatorial; N11 on C12 equatorial | 1.36
- 4: O1-C2-N3-C4 3°; C2-N3-C4-N5 58°; O1-C2-C13-N14 -174°; N3 on C4 equatorial; C9 on C8 equatorial; N11 on C12 equatorial; hydrogen bond N5-H···O1 2.29 Å | 1.49
- 5: O1-C2-N3-C4 -6°; C2-N3-C4-N5 -152°; O1-C2-C13-N14 -4°; N3 on C4 equatorial; C9 on C8 equatorial; N11 on C12 equatorial; hydrogen bond N11-H···O1 2.23 Å | 2.00

**O=C(N[C@@H]1NCC[C@H]2CCN[C@H]21)c1nccnn1**

- 1: O1-C2-N3-C4 -1°; C2-N3-C4-N5 -140°; O1-C2-C13-N14 1°; N3 on C4 equatorial; C9 on C8 axial; N11 on C12 equatorial | 0.00
- 2: O1-C2-N3-C4 1°; C2-N3-C4-N5 -149°; O1-C2-C13-N14 3°; N3 on C4 axial; C9 on C8 equatorial; N11 on C12 axial | 1.11
- 3: O1-C2-N3-C4 7°; C2-N3-C4-N5 56°; O1-C2-C13-N14 5°; N3 on C4 equatorial; C9 on C8 axial; N11 on C12 equatorial | 2.22
- 4: O1-C2-N3-C4 -5°; C2-N3-C4-N5 172°; O1-C2-C13-N14 -3°; hydrogen bond N11-H···O1 2.09 Å | 3.29
- 5: O1-C2-N3-C4 -9°; C2-N3-C4-N5 -164°; O1-C2-C13-N14 -7°; N3 on C4 axial; C9 on C8 equatorial; N11 on C12 axial | 3.73